## Calculated tautomers (gas phase, 298.15 K, ±0.018 eV)

tautomer A: tautomer B | ΔH (A to B) (eV) | ΔG (A to B) (eV)
- C=C(O)OPC=[N+]([O-])O: CC(=O)OPC[N+](=O)[O-] | -1.617 | -1.635
- CC(=O)OPC=[N+]([O-])O: CC(=O)OPC[N+](=O)[O-] | -0.534 | -0.559
- C=C(O)OPC[N+](=O)[O-]: CC(=O)OPC[N+](=O)[O-] | -1.205 | -1.209